**Reaction thermochemistry, calculated (isolated molecules, 298.15 K, from a machine-learned potential, ±3 kJ/mol)**

reaction,type,ΔH (kJ/mol),Gibbs energy of reaction (kJ/mol)
NCc1cccnc1C(N)=O + ClCl -> NCc1c(Cl)ccnc1C(N)=O + Cl,chlorination of the aromatic ring,-117,-115
NCc1cccnc1C(N)=O + C -> Cc1ncccc1CN + NC=O,exchange of groups with methane,46,33
NCc1cccnc1C(N)=O + ClCl -> NC(=O)c1ncccc1C(N)Cl + Cl,chlorination of a saturated carbon,-133,-129
NCc1cccnc1C(N)=O + O[N+](=O)[O-] -> NCc1c([N+](=O)[O-])ccnc1C(N)=O + O,nitration of the aromatic ring with nitric acid,-102,-96
NCc1cccnc1C(N)=O + O[N+](=O)[O-] -> NCc1cc([N+](=O)[O-])cnc1C(N)=O + O,nitration of the aromatic ring with nitric acid,-114,-108
NCc1cccnc1C(N)=O + ClCl -> NCc1ccc(Cl)nc1C(N)=O + Cl,chlorination of the aromatic ring,-127,-125
NCc1cccnc1C(N)=O + C -> CN + Cc1cccnc1C(N)=O,exchange of groups with methane,21,10
NCc1cccnc1C(N)=O + O -> N + NCc1cccnc1C(=O)O,hydrolysis of the C(=O)-N bond,13,14
O=C(c1cnno1)C1(CCO)Cc2nc[nH]c2C1 + O -> OCCC1(C(O)(O)c2cnno2)Cc2nc[nH]c2C1,hydration of the carbonyl group,-29,25
O=C(c1cnno1)C1(CCO)Cc2nc[nH]c2C1 + O[N+](=O)[O-] -> O=C(c1onnc1[N+](=O)[O-])C1(CCO)Cc2nc[nH]c2C1 + O,nitration of the aromatic ring with nitric acid,-73,-65
O=C(c1cnno1)C1(CCO)Cc2nc[nH]c2C1 + ClCl -> O=C(c1onnc1Cl)C1(CCO)Cc2nc[nH]c2C1 + Cl,chlorination of the aromatic ring,-98,-94
O=C(c1cnno1)C1(CCO)Cc2nc[nH]c2C1 -> C=CC1(C(=O)c2cnno2)Cc2nc[nH]c2C1 + O,loss of water,45,-3
O=C(c1cnno1)C1(CCO)Cc2nc[nH]c2C1 + NO -> OCCC1(C(=NO)c2cnno2)Cc2nc[nH]c2C1 + O,oxime formation,-40,-32
O=C(c1cnno1)C1(CCO)Cc2nc[nH]c2C1 + CO -> COC(O)(c1cnno1)C1(CCO)Cc2nc[nH]c2C1,addition of methanol to the carbonyl group,-40,21
O=C(c1cnno1)C1(CCO)Cc2nc[nH]c2C1 + ClCl -> O=C(c1cnno1)C1(CCO)Cc2nc[nH]c2C1Cl + Cl,chlorination of a saturated carbon,-124,-120
O=C(c1cnno1)C1(CCO)Cc2nc[nH]c2C1 + [H][H] -> OCCC1(C(O)c2cnno2)Cc2nc[nH]c2C1,hydrogenation of the C=O bond,-80,-39
COP(=O)(OC)c1ccccn1 + O -> CO + COP(=O)(O)c1ccccn1,hydrolysis of the phosphate,5,3
COP(=O)(OC)c1ccccn1 + ClCl -> COP(=O)(OCCl)c1ccccn1 + Cl,chlorination of a saturated carbon,-122,-118
COP(=O)(OC)c1ccccn1 + ClCl -> COP(=O)(OC)c1cc(Cl)ccn1 + Cl,chlorination of the aromatic ring,-121,-118
COP(=O)(OC)c1ccccn1 + ClCl -> COP(=O)(OC)c1ccc(Cl)cn1 + Cl,chlorination of the aromatic ring,-118,-117
COP(=O)(OC)c1ccccn1 + O[N+](=O)[O-] -> COP(=O)(OC)c1cc([N+](=O)[O-])ccn1 + O,nitration of the aromatic ring with nitric acid,-113,-107
COP(=O)(OC)c1ccccn1 + O[N+](=O)[O-] -> COP(=O)(OC)c1cccc([N+](=O)[O-])n1 + O,nitration of the aromatic ring with nitric acid,-119,-112
CC(N)CCC(F)(F)F + C -> CCCC(C)N + FC(F)F,exchange of groups with methane,46,39
CC(N)CCC(F)(F)F + ClCl -> NC(CCl)CCC(F)(F)F + Cl,chlorination of a saturated carbon,-117,-113
CC(N)CCC(F)(F)F + C -> CC + NCCCC(F)(F)F,exchange of groups with methane,24,20
CC(N)CCC(F)(F)F + ClCl -> CC(N)(Cl)CCC(F)(F)F + Cl,chlorination of a saturated carbon,-152,-147
C#CC(N)C(=O)NCO + ClCl -> C#CC(N)(Cl)C(=O)NCO + Cl,chlorination of a saturated carbon,-126,-123
C#CC(N)C(=O)NCO + O -> C#CC(N)C(=O)O + NCO,hydrolysis of the C(=O)-N bond,36,29
C#CC(N)C(=O)NCO + C -> C#CC + NCC(=O)NCO,exchange of groups with methane,1,-5
C#CC(N)C(=O)NCO + C -> C#CC(C)N + O=CNCO,exchange of groups with methane,31,22
C#CC(N)C(=O)NCO + [H][H] -> C=CC(N)C(=O)NCO,hydrogenation of the C#C bond to C=C,-183,-144
C#CC(N)C(=O)NCO + ClCl -> C#CC(N)C(=O)NC(O)Cl + Cl,chlorination of a saturated carbon,-132,-128
C#CC(N)C(=O)NCO -> C#CC(N)C(=O)NC=O + [H][H],loss of hydrogen from the alcohol,46,10
COc1ccc(CSSCS)cc1 + O[N+](=O)[O-] -> COc1ccc(CSSCS)c([N+](=O)[O-])c1 + O,nitration of the aromatic ring with nitric acid,-114,-105
COc1ccc(CSSCS)cc1 + O[N+](=O)[O-] -> COc1ccc(CSSCS)cc1[N+](=O)[O-] + O,nitration of the aromatic ring with nitric acid,-107,-99
COc1ccc(CSSCS)cc1 + ClCl -> SCSSCc1ccc(OCCl)cc1 + Cl,chlorination of a saturated carbon,-125,-121
COc1ccc(CSSCS)cc1 + [H][H] -> COc1ccc(CS)cc1 + SCS,cleavage of the disulfide with hydrogen,-3,-22
COc1ccc(CSSCS)cc1 + C -> COc1ccc(C)cc1 + CSSCS,exchange of groups with methane,28,11
COc1ccc(CSSCS)cc1 + ClCl -> COc1ccc(C(Cl)SSCS)cc1 + Cl,chlorination of a saturated carbon,-114,-111
COc1ccc(CSSCS)cc1 + ClCl -> COc1ccc(CSSCS)cc1Cl + Cl,chlorination of the aromatic ring,-107,-106
COc1ccc(CSSCS)cc1 + ClCl -> COc1ccc(CSSCS)c(Cl)c1 + Cl,chlorination of the aromatic ring,-123,-120
CN(C)C1CCC(=O)C(Cc2ccccc2)C1 + ClCl -> CN(C)C1CCC(=O)C(C(Cl)c2ccccc2)C1 + Cl,chlorination of a saturated carbon,-126,-120
CN(C)C1CCC(=O)C(Cc2ccccc2)C1 + C -> CC1CC(N(C)C)CCC1=O + Cc1ccccc1,exchange of groups with methane,11,-2
CN(C)C1CCC(=O)C(Cc2ccccc2)C1 + ClCl -> CN(C)C1CCC(=O)C(Cc2cccc(Cl)c2)C1 + Cl,chlorination of the aromatic ring,-131,-126
CN(C)C1CCC(=O)C(Cc2ccccc2)C1 + CN -> CN=C1CCC(N(C)C)CC1Cc1ccccc1 + O,imine formation with methylamine,-5,2
CN(C)C1CCC(=O)C(Cc2ccccc2)C1 + ClCl -> CN(C)C1CCC(=O)C(Cl)(Cc2ccccc2)C1 + Cl,chlorination of a saturated carbon,-127,-122
CN(C)C1CCC(=O)C(Cc2ccccc2)C1 + ClCl -> CN(C)C1CCC(=O)C(Cc2ccccc2Cl)C1 + Cl,chlorination of the aromatic ring,-127,-122
CN(C)C1CCC(=O)C(Cc2ccccc2)C1 + C#N -> CN(C)C1CCC(O)(C#N)C(Cc2ccccc2)C1,addition of hydrogen cyanide to the carbonyl group,-54,-6
CN(C)C1CCC(=O)C(Cc2ccccc2)C1 + O[N+](=O)[O-] -> CN(C)C1CCC(=O)C(Cc2ccc([N+](=O)[O-])cc2)C1 + O,nitration of the aromatic ring with nitric acid,-130,-123
COC(=O)C1CCCC1C(=O)OO + O -> CO + O=C(O)C1CCCC1C(=O)OO,hydrolysis of the C(=O)-O bond,21,16
COC(=O)C1CCCC1C(=O)OO + ClCl -> COC(=O)C1CCC(Cl)C1C(=O)OO + Cl,chlorination of a saturated carbon,-119,-116
COC(=O)C1CCCC1C(=O)OO + CSC -> COC(=O)C1CCCC1C(=O)O + CS(C)=O,oxidation of dimethyl sulfide by the hydroperoxide,-199,-196
COC(=O)C1CCCC1C(=O)OO + [H][H] -> COC(=O)C1CCCC1C(=O)O + O,reduction of the hydroperoxide with hydrogen,-327,-335
COC(=O)C1CCCC1C(=O)OO + C -> CC1CCCC1C(=O)OO + COC=O,exchange of groups with methane,35,25
COC(=O)C1CCCC1C(=O)OO + C -> COC(=O)C1CCCC1C + O=COO,exchange of groups with methane,43,34
COC(=O)C1CCCC1C(=O)OO + ClCl -> COC(=O)C1C(Cl)CCC1C(=O)OO + Cl,chlorination of a saturated carbon,-124,-120
[N-]=[N+]=Nc1ccc(Cl)cc1 + ClCl -> [N-]=[N+]=Nc1ccc(Cl)c(Cl)c1 + Cl,chlorination of the aromatic ring,-112,-109
[N-]=[N+]=Nc1ccc(Cl)cc1 + [H][H] -> Nc1ccc(Cl)cc1 + N#N,reduction of the azide with hydrogen,-329,-337
[N-]=[N+]=Nc1ccc(Cl)cc1 + O[N+](=O)[O-] -> [N-]=[N+]=Nc1ccc(Cl)c([N+](=O)[O-])c1 + O,nitration of the aromatic ring with nitric acid,-93,-87
[N-]=[N+]=Nc1ccc(Cl)cc1 + ClCl -> [N-]=[N+]=Nc1ccc(Cl)cc1Cl + Cl,chlorination of the aromatic ring,-106,-103
[N-]=[N+]=Nc1ccc(Cl)cc1 + C#C -> Clc1ccc(-n2ccnn2)cc1,addition of acetylene to the azide,-262,-208
[N-]=[N+]=Nc1ccc(Cl)cc1 + O[N+](=O)[O-] -> [N-]=[N+]=Nc1ccc(Cl)cc1[N+](=O)[O-] + O,nitration of the aromatic ring with nitric acid,-87,-81
CCn1nnc(C=O)n1 + CO -> CCn1nnc(C(O)OC)n1,addition of methanol to the carbonyl group,-53,0
CCn1nnc(C=O)n1 + C -> CC + Cn1nnc(C=O)n1,exchange of groups with methane,21,16
CCn1nnc(C=O)n1 + [H][H] -> CCn1nnc(CO)n1,hydrogenation of the C=O bond,-83,-48
CCn1nnc(C=O)n1 + C -> C=O + CCn1nnc(C)n1,exchange of groups with methane,21,13
CCn1nnc(C=O)n1 + C#N -> CCn1nnc(C(O)C#N)n1,addition of hydrogen cyanide to the carbonyl group,-53,-7
CCn1nnc(C=O)n1 + ClCl -> CC(Cl)n1nnc(C=O)n1 + Cl,chlorination of a saturated carbon,-109,-106
CCn1nnc(C=O)n1 + OO -> CCn1nnc(C(=O)O)n1 + O,oxidation of the C(=O)-H group with hydrogen peroxide,-359,-352
CCn1nnc(C=O)n1 + CN -> CCn1nnc(C=NC)n1 + O,imine formation with methylamine,-30,-25